# Bond dissociation enthalpies (computed, gas phase, 298.15 K, ±0.6 kcal/mol)

## C#CCC(C[Si](C)(C)C)N=O

| bond | radicals formed | bond dissociation enthalpy (kcal/mol) |
| --- | --- | --- |
| C-C | [C]#C + [CH2]C(C[Si](C)(C)C)N=O | 122.9 |
| C-C | C#C[CH2] + C[Si](C)(C)C[CH]N=O | 45.4 |
| C-C | C#CC[CH]N=O + [CH2][Si](C)(C)C | 57.9 |
| C-Si | C#CCC([CH2])N=O + C[Si](C)C | 89.1 |
| C-Si | C#CCC(C[Si](C)C)N=O + [CH3] | 92.5 |
| C-N | C#CC[CH]C[Si](C)(C)C + [N]=O | 38.2 |
| C-H | [C]#CCC(C[Si](C)(C)C)N=O + [H] | 133.4 |
| C-H | C#C[CH]C(C[Si](C)(C)C)N=O + [H] | 87.5 |
| C-H | C#CC[C](C[Si](C)(C)C)N=O + [H] | 67.0 |
| C-H | C#CCC([CH][Si](C)(C)C)N=O + [H] | 95.5 |
| C-H | C#CCC(C[Si]([CH2])(C)C)N=O + [H] | 101.3 |

## CC(=O)Oc1cccc(C(C)(C)C)c1

| bond | radicals formed | bond dissociation enthalpy (kcal/mol) |
| --- | --- | --- |
| C-C | [CH3] + CC(C)(C)c1cccc(O[C]=O)c1 | 93.6 |
| C-O | C[C]=O + CC(C)(C)c1cccc([O])c1 | 75.7 |
| C-O | CC([O])=O + CC(C)(C)c1c[c]ccc1 | 100.0 |
| C-C | CC(=O)Oc1c[c]ccc1 + C[C](C)C | 98.9 |
| C-C | C[C](C)c1cccc(OC(C)=O)c1 + [CH3] | 76.0 |
| C-H | [CH2]C(=O)Oc1cccc(C(C)(C)C)c1 + [H] | 98.5 |
| C-H | CC(=O)Oc1[c]ccc(C(C)(C)C)c1 + [H] | 114.2 |
| C-H | CC(=O)Oc1c[c]cc(C(C)(C)C)c1 + [H] | 112.7 |
| C-H | CC(=O)Oc1cc[c]c(C(C)(C)C)c1 + [H] | 112.0 |
| C-H | [CH2]C(C)(C)c1cccc(OC(C)=O)c1 + [H] | 102.0 |
| C-H | CC(=O)Oc1[c]c(C(C)(C)C)ccc1 + [H] | 112.0 |